Computed conformers of CC(=O)NCCCCCBr (gas phase, atoms numbered as in the SMILES, hydrogens last, from a machine-learned potential, ±0.1 kcal/mol):

conformer: shape | relative energy (kcal/mol)
1: C1-C2-N4-C5 180°; C2-N4-C5-C6 -98°; N4-C5-C6-C7 61°; C5-C6-C7-C8 68°; C6-C7-C8-C9 -172° | 0.00
2: C1-C2-N4-C5 -176°; C2-N4-C5-C6 98°; N4-C5-C6-C7 -60°; C5-C6-C7-C8 -178°; C6-C7-C8-C9 -177° | 1.26
3: C1-C2-N4-C5 179°; C2-N4-C5-C6 -78°; N4-C5-C6-C7 -62°; C5-C6-C7-C8 175°; C6-C7-C8-C9 57° | 1.38
4: C1-C2-N4-C5 -176°; C2-N4-C5-C6 81°; N4-C5-C6-C7 -179°; C5-C6-C7-C8 180°; C6-C7-C8-C9 176° | 1.66
5: C1-C2-N4-C5 -177°; C2-N4-C5-C6 81°; N4-C5-C6-C7 -180°; C5-C6-C7-C8 67°; C6-C7-C8-C9 174° | 1.76